# Conformers (calculated, isolated molecules, atoms numbered as in the SMILES, hydrogens last, ±0.4 kJ/mol)

## CN([C@@H]1NC[C@H](O)CO1)C1([Si](C)(C)C)CCCC1

conformer  shape                                                                                                                                                 relative energy (kJ/mol)
1          C1-N2-C3-N4 76°; C5-C6-O7-H27 -84°; C1-N2-C10-Si11 -138°; N2-C10-Si11-C12 -174°; N2 on C3 equatorial; O7 on C6 axial; hydrogen bond O7-H···O9 2.29 Å  0.0
2          C1-N2-C3-N4 77°; C5-C6-O7-H27 -83°; C1-N2-C10-Si11 -91°; N2-C10-Si11-C12 -67°; N2 on C3 equatorial; O7 on C6 axial; hydrogen bond O7-H···O9 2.29 Å    4.3
3          C1-N2-C3-N4 76°; C5-C6-O7-H27 64°; C1-N2-C10-Si11 -139°; N2-C10-Si11-C12 -173°; N2 on C3 equatorial; O7 on C6 axial                                   9.4
4          C1-N2-C3-N4 172°; C5-C6-O7-H27 -84°; C1-N2-C10-Si11 83°; N2-C10-Si11-C12 -48°; N2 on C3 equatorial; O7 on C6 axial                                    10.5

## CN([C@@H]1NC[C@@H](S[C@@H]2CCCCCNC2)N1)[C@@](F)(C#N)[N+](=O)[O-]

conformer  shape                                                                                              relative energy (kJ/mol)
1          C1-N2-C3-N4 -79°; C5-C6-S7-C8 -177°; C6-S7-C8-C9 -160°; C1-N2-C17-F18 28°; N2-C17-N21-O22 22°      0.0
2          C1-N2-C3-N4 -70°; C5-C6-S7-C8 -77°; C6-S7-C8-C9 -114°; C1-N2-C17-F18 -87°; N2-C17-N21-O22 -42°     4.3
3          C1-N2-C3-N4 -168°; C5-C6-S7-C8 -177°; C6-S7-C8-C9 -173°; C1-N2-C17-F18 -142°; N2-C17-N21-O22 148°  5.7
4          C1-N2-C3-N4 63°; C5-C6-S7-C8 -176°; C6-S7-C8-C9 -90°; C1-N2-C17-F18 -158°; N2-C17-N21-O22 -67°     6.3
5          C1-N2-C3-N4 45°; C5-C6-S7-C8 -79°; C6-S7-C8-C9 -78°; C1-N2-C17-F18 168°; N2-C17-N21-O22 72°        11.8